Distorted molecules: calculated positions (Å) and forces (eV/Å, ±0.009); atoms in the order of the SMILES, hydrogens last

CS(=O)(=O)[C@@H]1C=C(F)C1

Energy above the relaxed shape: 0.95 eV

{"atoms": ["C", "S", "O", "O", "C", "C", "C", "F", "C", "H", "H", "H", "H", "H", "H", "H"],
 "positions": [[0.38, 2.22, 0.55], [0.96, 0.54, 0.69], [1.86, 0.33, -0.37], [1.34, 0.26, 2.0], [-0.48, -0.39, 0.27], [-0.2, -1.88, 0.33], [-0.48, -1.95, -1.03], [-0.65, -2.89, -1.89], [-0.88, -0.45, -1.18], [0.08, 2.39, -0.47], [-0.29, 2.3, 1.3], [1.29, 2.83, 0.83], [-1.23, -0.14, 1.03], [0.2, -2.69, 1.01], [-0.21, -0.01, -1.79], [-1.95, -0.32, -1.37]],
 "forces": [[4.01, -0.59, -0.85], [-1.55, 1.04, -2.04], [1.78, -0.31, -1.58], [0.45, -0.37, 2.54], [-0.22, -0.35, 2.68], [0.46, -1.81, -3.0], [-0.53, 2.6, 3.84], [0.07, -1.45, -1.22], [-1.56, -3.52, 1.44], [-0.39, 0.26, -0.25], [-2.84, 0.79, 2.2], [-0.9, -0.46, -0.52], [-0.24, 0.33, -0.39], [-0.61, 1.49, -0.47], [1.72, 2.04, -2.23], [0.35, 0.34, -0.16]]}

C=C/C=C(\CC(C)=O)C(=O)C(C)(C)C

Energy above the relaxed shape: 7.08 eV

{"atoms": ["C", "C", "C", "C", "C", "C", "C", "O", "C", "O", "C", "C", "C", "C", "H", "H", "H", "H", "H", "H", "H", "H", "H", "H", "H", "H", "H", "H", "H", "H", "H", "H"],
 "positions": [[-0.56, -1.64, 3.78], [0.33, -1.05, 2.78], [-0.27, -0.53, 1.72], [0.48, 0.07, 0.72], [1.98, 0.13, 0.61], [2.73, -0.33, -0.67], [4.06, -0.17, -0.93], [1.77, -1.08, -1.37], [-0.17, 0.81, -0.56], [0.53, 1.72, -0.95], [-1.55, 0.57, -0.97], [-2.61, 1.3, -0.21], [-1.54, 1.13, -2.53], [-1.75, -1.03, -0.98], [-1.5, -1.43, 3.53], [-0.23, -2.04, 4.56], [1.33, -1.04, 2.91], [-1.41, -0.34, 1.69], [2.37, -0.41, 1.56], [2.35, 1.24, 0.71], [3.98, 0.83, -1.24], [4.71, -0.37, -0.11], [4.28, -0.57, -1.81], [-2.59, 0.92, 0.8], [-3.41, 1.14, -0.66], [-2.58, 2.32, -0.14], [-0.94, 0.62, -3.22], [-1.35, 2.16, -2.41], [-2.5, 0.87, -3.06], [-2.81, -1.09, -1.79], [-0.79, -1.43, -1.66], [-2.0, -1.41, -0.08]],
 "forces": [[3.63, 4.92, -8.84], [-3.98, -4.2, 7.19], [-1.69, 4.13, -5.36], [-1.47, 0.01, -2.8], [2.53, 1.79, 2.05], [-12.28, -6.1, 0.27], [1.33, 1.64, 0.95], [5.77, 3.5, 1.93], [1.79, 0.2, 4.22], [0.19, 0.37, -0.97], [0.29, -1.44, -3.85], [6.84, -0.72, 4.29], [-2.85, -2.13, 1.84], [-0.54, 2.71, -7.71], [-3.81, 0.11, -0.22], [2.48, -3.5, 6.74], [2.69, -0.21, 0.31], [2.06, -0.77, 0.12], [0.1, 0.82, -1.78], [-0.87, -1.71, 0.31], [0.97, 2.27, 0.23], [0.54, 0.15, 0.5], [1.35, -2.56, -3.3], [-0.59, -0.04, 0.24], [-7.95, -2.12, -3.85], [1.04, 2.55, -0.04], [2.02, -0.5, -0.25], [0.22, 1.33, -0.59], [0.11, 0.87, 1.15], [3.05, -0.33, 2.49], [-2.73, 0.48, 2.38], [-0.24, -1.54, 2.34]]}